## Conformers (calculated, isolated molecules, atoms numbered as in the SMILES, hydrogens last, ±0.1 kcal/mol)

### CC(=O)c1cccnc1C=O

conformer: shape | energy above the lowest (kcal/mol)
1: C1-C2-C4-C5 -112°; N8-C9-C10-O11 -173° | 0.00
2: C1-C2-C4-C5 -16°; N8-C9-C10-O11 -45° | 3.67
3: C1-C2-C4-C5 -144°; N8-C9-C10-O11 30° | 5.50

### CC(=O)c1cccnc1Cc1ccccc1

1: C1-C2-C4-C5 -55°; N8-C9-C10-C11 113°; C9-C10-C11-C12 121° | 0.00
2: C1-C2-C4-C5 35°; N8-C9-C10-C11 -107°; C9-C10-C11-C12 60° | 0.26
3: C1-C2-C4-C5 -29°; N8-C9-C10-C11 105°; C9-C10-C11-C12 119° | 0.30
4: C1-C2-C4-C5 -17°; N8-C9-C10-C11 -85°; C9-C10-C11-C12 -114° | 0.89
5: C1-C2-C4-C5 -15°; N8-C9-C10-C11 -83°; C9-C10-C11-C12 73° | 0.93

### CC(=O)c1cccnc1N(C)C

1: C1-C2-C4-C5 135°; N8-C9-N10-C11 134° | 0.00
2: C1-C2-C4-C5 139°; N8-C9-N10-C11 126° | 0.06
3: C1-C2-C4-C5 -26°; N8-C9-N10-C11 -9° | 0.31